# Reaction energies, computed (isolated molecules, 298.15 K, machine-learned potential, ±0.03 eV)

reaction: reaction enthalpy (eV) | Gibbs energy of reaction (eV)
C=C(C)CC(OC(F)(F)F)C(=O)O + O = CC(CO)CC(OC(F)(F)F)C(=O)O: -0.304 | 0.185
C=C(C)CC(OC(F)(F)F)C(=O)O + ClCl = C=C(C)C(Cl)C(OC(F)(F)F)C(=O)O + Cl: -1.185 | -1.144
C=C(C)CC(OC(F)(F)F)C(=O)O + O = CC(C)(O)CC(OC(F)(F)F)C(=O)O: -0.570 | -0.037
C=C(C)CC(OC(F)(F)F)C(=O)O + Cl = CC(C)(Cl)CC(OC(F)(F)F)C(=O)O: -0.714 | -0.206
C=CC(CC1CO1)C(=O)O + C = C=CCCC1CO1 + CC(=O)O: 0.106 | -0.026
C=CC(CC1CO1)C(=O)O + O = CC(O)C(CC1CO1)C(=O)O: -0.615 | -0.106
C=CC(CC1CO1)C(=O)O + Br = O=C(O)C(CCBr)CC1CO1: -0.737 | -0.290
C=CC(CC1CO1)C(=O)O = C=CCCC1CO1 + O=C=O: -0.289 | -0.767
C=CC(Cc1ccc(Cl)cc1)C(=O)O + ClCl = C=CC(C(=O)O)C(Cl)c1ccc(Cl)cc1 + Cl: -1.222 | -1.191
C=CC(Cc1ccc(Cl)cc1)C(=O)O + CO = C=CC(Cc1ccc(Cl)cc1)C(=O)OC + O: -0.194 | -0.140
C=CC(Cc1ccc(Cl)cc1)C(=O)O + CN = C=CC(Cc1ccc(Cl)cc1)C(=O)NC + O: -0.360 | -0.326
C=CC(Cc1ccc(Cl)cc1)C(=O)O + C = C=CCC(=O)O + CCc1ccc(Cl)cc1: 0.190 | 0.053